Calculated positions (Å), a relaxed molecule. Atoms in the order of the SMILES, hydrogens last

CN(C)[C@H]1CC[C@H](C=O)C1:

Double bond: C8=O9

Angles: C1–N2–C3 109°, C1–N2–C4 111°, C3–N2–C4 111°, N2–C4–C5 114°, N2–C4–C10 113°, C5–C4–C10 102°, C4–C5–C6 105°, C5–C6–C7 106°, C6–C7–C8 113°, C6–C7–C10 106°, C8–C7–C10 109°, C7–C8–O9 126°, C4–C10–C7 104°

atom x y z
C1 -2.447 0.549 -0.941
N2 -1.414 -0.465 -0.805
C3 -1.064 -0.971 -2.122
C4 -0.245 0.073 -0.126
C5 -0.540 0.582 1.286
C6 0.829 0.637 1.980
C7 1.742 -0.311 1.185
C8 2.874 0.397 0.479
O9 3.095 1.583 0.509
C10 0.838 -0.975 0.130
H11 -3.294 0.125 -1.478
H12 -2.092 1.430 -1.498
H13 -2.793 0.873 0.036
H14 -0.358 -1.793 -2.040
H15 -0.621 -0.192 -2.763
H16 -1.961 -1.345 -2.612
H17 0.195 0.899 -0.717
H18 -1.194 -0.148 1.768
H19 -1.043 1.546 1.298
H20 1.246 1.643 1.946
H21 0.761 0.344 3.026
H22 2.213 -1.074 1.809
H23 3.521 -0.273 -0.121
H24 1.391 -1.267 -0.764
H25 0.361 -1.867 0.539